# Calculated conformers (gas phase, atoms numbered as in the SMILES, hydrogens last, ±0.004 eV)

## O=C(N[C@@H]1CC[C@@H]2SC[C@H]3CCCC[C@@]321)c1cccs1

| conformer | shape | relative energy (eV) |
| --- | --- | --- |
| 1 | O1-C2-N3-C4 -2°; C2-N3-C4-C5 -136°; O1-C2-C16-C17 13°; C9 on C10 equatorial; C4 on C15 axial; C7 on C15 equatorial | 0.000 |
| 2 | O1-C2-N3-C4 -1°; C2-N3-C4-C5 -139°; O1-C2-C16-C17 179°; C9 on C10 equatorial; C4 on C15 axial; C7 on C15 equatorial | 0.002 |
| 3 | O1-C2-N3-C4 -2°; C2-N3-C4-C5 -134°; O1-C2-C16-C17 12° | 0.023 |
| 4 | O1-C2-N3-C4 -1°; C2-N3-C4-C5 -135°; O1-C2-C16-C17 -169° | 0.027 |
| 5 | O1-C2-N3-C4 10°; C2-N3-C4-C5 -69°; O1-C2-C16-C17 172° | 0.124 |

## O=C(N[C@@H]1CC[C@@H]2SC[C@H]3CCCC[C@]321)c1cccs1

| conformer | shape | relative energy (eV) |
| --- | --- | --- |
| 1 | O1-C2-N3-C4 -1°; C2-N3-C4-C5 -159°; O1-C2-C16-C17 8°; C9 on C10 equatorial; C4 on C15 equatorial; C7 on C15 axial | 0.000 |
| 2 | O1-C2-N3-C4 -5°; C2-N3-C4-C5 -158°; O1-C2-C16-C17 -172°; C9 on C10 equatorial; C4 on C15 equatorial; C7 on C15 axial | 0.000 |
| 3 | O1-C2-N3-C4 3°; C2-N3-C4-C5 -153°; O1-C2-C16-C17 -178°; C9 on C10 equatorial; C4 on C15 equatorial; C7 on C15 axial | 0.032 |
| 4 | O1-C2-N3-C4 -3°; C2-N3-C4-C5 -154°; O1-C2-C16-C17 175° | 0.188 |

## CC(C)C1=CCC[C@@H]1C1CCC1

| conformer | shape | relative energy (eV) |
| --- | --- | --- |
| 1 | C1-C2-C4-C5 12°; C7-C8-C9-C10 57° | 0.000 |
| 2 | C1-C2-C4-C5 9°; C7-C8-C9-C10 49° | 0.054 |
| 3 | C1-C2-C4-C5 -57°; C7-C8-C9-C10 61° | 0.075 |
| 4 | C1-C2-C4-C5 3°; C7-C8-C9-C10 -50° | 0.077 |
| 5 | C1-C2-C4-C5 91°; C7-C8-C9-C10 -51° | 0.084 |

## CCO[C@@H]1CC[C@@H](C)CCCO1

| conformer | shape | relative energy (eV) |
| --- | --- | --- |
| 1 | C1-C2-O3-C4 176°; C2-O3-C4-C5 -175° | 0.000 |
| 2 | C1-C2-O3-C4 178°; C2-O3-C4-C5 -170° | 0.027 |
| 3 | C1-C2-O3-C4 -178°; C2-O3-C4-C5 -168° | 0.038 |
| 4 | C1-C2-O3-C4 -99°; C2-O3-C4-C5 -176° | 0.068 |
| 5 | C1-C2-O3-C4 175°; C2-O3-C4-C5 -173° | 0.084 |

## ON[C@@H]1C[C@@H](/C=C/c2ccn(COc3cccc(S)c3)n2)CCN1

| conformer | shape | relative energy (eV) |
| --- | --- | --- |
| 1 | H25-O1-N2-C3 -123°; O1-N2-C3-C4 -56°; C4-C5-C6-C7 122°; C6-C7-C8-C9 1°; C10-N11-C12-O13 54°; N2 on C3 axial; C6 on C5 equatorial | 0.000 |
| 2 | H25-O1-N2-C3 -61°; O1-N2-C3-C4 -169°; C4-C5-C6-C7 3°; C6-C7-C8-C9 3°; C10-N11-C12-O13 64°; N2 on C3 axial; C6 on C5 equatorial; hydrogen bond O1-H···N24 2.28 Å | 0.003 |
| 3 | H25-O1-N2-C3 -65°; O1-N2-C3-C4 -168°; C4-C5-C6-C7 121°; C6-C7-C8-C9 -180°; C10-N11-C12-O13 54°; N2 on C3 axial; C6 on C5 equatorial | 0.043 |
| 4 | H25-O1-N2-C3 -37°; O1-N2-C3-C4 179°; C4-C5-C6-C7 134°; C6-C7-C8-C9 1°; C10-N11-C12-O13 -79°; N2 on C3 equatorial; C6 on C5 axial; hydrogen bond O1-H···N24 2.12 Å | 0.137 |
| 5 | H25-O1-N2-C3 -124°; O1-N2-C3-C4 67°; C4-C5-C6-C7 -123°; C6-C7-C8-C9 180°; C10-N11-C12-O13 58° | 0.195 |

## ON[C@@H]1C[C@@H](/C=C\c2ccn(COc3cccc(S)c3)n2)CCN1

| conformer | shape | relative energy (eV) |
| --- | --- | --- |
| 1 | H25-O1-N2-C3 123°; O1-N2-C3-C4 179°; C4-C5-C6-C7 -154°; C6-C7-C8-C9 -8°; C10-N11-C12-O13 81°; N2 on C3 equatorial; C6 on C5 axial | 0.000 |
| 2 | H25-O1-N2-C3 -125°; O1-N2-C3-C4 -58°; C4-C5-C6-C7 -152°; C6-C7-C8-C9 167°; C10-N11-C12-O13 82°; N2 on C3 equatorial; C6 on C5 axial | 0.069 |
| 3 | H25-O1-N2-C3 -125°; O1-N2-C3-C4 65°; C4-C5-C6-C7 -86°; C6-C7-C8-C9 12°; C10-N11-C12-O13 58°; N2 on C3 equatorial; C6 on C5 axial | 0.099 |
| 4 | H25-O1-N2-C3 104°; O1-N2-C3-C4 44°; C4-C5-C6-C7 -86°; C6-C7-C8-C9 12°; C10-N11-C12-O13 -80°; N2 on C3 equatorial; C6 on C5 axial | 0.112 |
| 5 | H25-O1-N2-C3 127°; O1-N2-C3-C4 -85°; C4-C5-C6-C7 -143°; C6-C7-C8-C9 -13°; C10-N11-C12-O13 60° | 0.171 |